Calculated enthalpies of isomers of C9H9F3O3 (gas phase, 298.15 K, ±0.2 kcal/mol)

| isomer | ΔH relative to the lowest isomer listed (kcal/mol) |
| --- | --- |
| O=C(O)C/C=C/C=C\C=C\OC(F)(F)F | 1.8 |
| O=C(O)C/C=C/C=C\C=C/OC(F)(F)F | 1.5 |
| O=C(O)C/C=C/C=C/C=C/OC(F)(F)F | 0.5 |
| O=C(O)C/C=C/C=C/C=C\OC(F)(F)F | 0.0 |